# Calculated geometry and vibrations of CC(=O)c1cocc1-c1ccccc1, C12H10O2 (isolated molecules, Å, at the energy minimum)

24
CC(=O)c1cocc1-c1ccccc1
H -1.85 0.11 -2.20
C -0.00 -0.83 -0.51
O 0.18 -3.06 -0.70
H 1.47 -2.23 3.18
H -0.27 -2.35 3.44
C -0.48 3.19 -1.87
H 1.42 1.36 0.25
H -0.14 -1.96 -2.42
H -2.10 2.41 -3.04
C -1.32 2.18 -2.33
H 0.49 -3.58 1.27
C 0.24 -1.40 0.80
H 0.65 -1.03 4.20
C 0.33 -2.75 0.60
C 0.51 2.88 -0.94
H 1.17 3.66 -0.58
C -0.03 -1.89 -1.36
C 0.56 -1.65 3.31
C -1.18 0.88 -1.86
C 0.66 1.59 -0.47
C -0.18 0.57 -0.93
H -0.59 4.20 -2.23
O 0.15 0.44 2.26
C 0.31 -0.75 2.12

Vibrational wavenumbers, cm⁻¹: 37, 46, 90, 117, 132, 180, 185, 284, 315, 351, 412, 434, 507, 538, 574, 617, 627, 645, 689, 694, 707, 767, 801, 832, 855, 890, 931, 954, 986, 1004, 1004, 1020, 1046, 1054, 1090, 1100, 1121, 1173, 1191, 1202, 1253, 1301, 1311, 1331, 1356, 1386, 1422, 1479, 1481, 1489, 1527, 1576, 1612, 1631, 1660, 1746, 3047, 3120, 3166, 3177, 3185, 3195, 3206, 3218, 3279, 3286
Zero-point energy: 5.123 eV
Entropy at 298.15 K (vibrations below 60 cm^-1 counted as 60): 453.2 J/(mol K)
Rotational constants (GHz): 1.232, 0.506, 0.381